Computed isomers of C13H17NO2 (isolated molecules, 298.15 K, ±0.011 eV)

isomer: ΔH relative to the lowest isomer listed (eV)
Cc1ccc(CC(=O)/C=C(\O)N(C)C)cc1: 0.000
Cc1ccc(CC(=O)/C=C(/O)N(C)C)cc1: 0.808